# Calculated geometry of C=C[C@@H](F)O/C=C\C(C)(C)C, C9H15FO (isolated molecules, Å, at the energy minimum)

26
C=C[C@@H](F)O/C=C\C(C)(C)C
C 2.968 3.153 -0.769
C 1.909 2.477 -1.203
C 0.618 2.468 -0.465
F -0.356 3.092 -1.231
O 0.239 1.155 -0.249
C -0.821 0.999 0.615
C -1.326 -0.195 0.915
C -0.873 -1.539 0.386
C 0.584 -1.802 0.779
C -1.757 -2.624 0.999
C -1.010 -1.588 -1.138
H 2.930 3.724 0.148
H 3.899 3.151 -1.316
H 1.929 1.900 -2.118
H 0.671 3.024 0.474
H -1.216 1.917 1.031
H -2.150 -0.179 1.616
H 0.894 -2.786 0.421
H 1.246 -1.054 0.348
H 0.700 -1.781 1.863
H -1.459 -3.607 0.636
H -1.677 -2.624 2.087
H -2.804 -2.467 0.734
H -0.391 -0.828 -1.612
H -0.701 -2.567 -1.508
H -2.045 -1.421 -1.438

Rotational constants (GHz): 2.182, 0.515, 0.477